Torsional profiles, computed (gas phase, the rest relaxed at each angle, atoms numbered as in the SMILES, hydrogens last, ±0.1 kcal/mol)

C#CCCF:

| C2-C3-C4-F5 angle (degrees) | relative energy (kcal/mol) |
| --- | --- |
| 0 | 6.2 |
| 30 | 3.7 |
| 60 | 1.0 |
| 90 | 2.0 |
| 120 | 3.6 |
| 150 | 1.7 |
| 180 | 0.0 |
| 210 | 1.7 |
| 240 | 3.6 |
| 270 | 2.0 |
| 300 | 1.0 |
| 330 | 3.7 |

C=C(C)[C@@H]1O[C@@H]1c1ccncc1:

| C1-C2-C4-O5 angle (degrees) | relative energy (kcal/mol) |
| --- | --- |
| 0 | 0.4 |
| 30 | 3.0 |
| 60 | 5.1 |
| 90 | 3.5 |
| 120 | 1.6 |
| 150 | 2.1 |
| 180 | 2.0 |
| 210 | 1.4 |
| 240 | 2.4 |
| 270 | 4.6 |
| 300 | 2.7 |
| 330 | 0.3 |

C=C=CCCl:

| C2-C3-C4-Cl5 angle (degrees) | relative energy (kcal/mol) |
| --- | --- |
| 0 | 1.4 |
| 30 | 2.0 |
| 60 | 2.4 |
| 90 | 0.8 |
| 120 | 0.0 |
| 150 | 1.1 |
| 180 | 2.5 |
| 210 | 1.1 |
| 240 | 0.0 |
| 270 | 0.8 |
| 300 | 2.4 |
| 330 | 2.0 |